Conformers, calculated (gas phase, atoms numbered as in the SMILES, hydrogens last, from a machine-learned potential, ±0.1 kcal/mol)

**O=Cn1nnc(S(=O)(=O)N[C@]23CCO[C@H]2CCCNC3)n1**

conformer: shape, energy above the lowest (kcal/mol)
- 1: O1-C2-N3-N4 -179°; N5-C6-S7-O8 167°; C6-S7-N10-C11 65°; S7-N10-C11-C12 36°, 0.00
- 2: O1-C2-N3-N4 -179°; N5-C6-S7-O8 169°; C6-S7-N10-C11 -107°; S7-N10-C11-C12 49°; hydrogen bond N10-H···N19 2.07 Å, 0.39
- 3: O1-C2-N3-N4 -2°; N5-C6-S7-O8 -19°; C6-S7-N10-C11 -82°; S7-N10-C11-C12 -76°, 0.95
- 4: O1-C2-N3-N4 1°; N5-C6-S7-O8 39°; C6-S7-N10-C11 105°; S7-N10-C11-C12 -58°, 1.62
- 5: O1-C2-N3-N4 -177°; N5-C6-S7-O8 -128°; C6-S7-N10-C11 -76°; S7-N10-C11-C12 146°, 2.76

**O=Cn1nnc(SCNC(=O)CB(O)O)n1**

- 1: O1-C2-N3-N4 -170°; N5-C6-S7-C8 -180°; C6-S7-C8-N9 -54°; S7-C8-N9-C10 -64°; C8-N9-C10-O11 -12°; hydrogen bond N9-H···O15 2.19 Å; hydrogen bond O15-H···O1 1.98 Å, 0.00
- 2: O1-C2-N3-N4 -2°; N5-C6-S7-C8 -83°; C6-S7-C8-N9 56°; S7-C8-N9-C10 -91°; C8-N9-C10-O11 -12°; hydrogen bond N9-H···O15 2.14 Å, 2.02
- 3: O1-C2-N3-N4 -174°; N5-C6-S7-C8 96°; C6-S7-C8-N9 61°; S7-C8-N9-C10 -94°; C8-N9-C10-O11 -10°; hydrogen bond N9-H···O14 2.07 Å, 3.15
- 4: O1-C2-N3-N4 -180°; N5-C6-S7-C8 31°; C6-S7-C8-N9 -69°; S7-C8-N9-C10 -71°; C8-N9-C10-O11 -14°; hydrogen bond O14-H···N5 2.15 Å, 4.57
- 5: O1-C2-N3-N4 -178°; N5-C6-S7-C8 -87°; C6-S7-C8-N9 61°; S7-C8-N9-C10 -94°; C8-N9-C10-O11 -7°, 7.93

**O=Cn1nncc1OCCCC(=O)n1cccc1**

- 1: O1-C2-N3-N4 -175°; C6-C7-O8-C9 7°; C7-O8-C9-C10 173°; O8-C9-C10-C11 -56°; C9-C10-C11-C12 -59°, 0.00
- 2: O1-C2-N3-N4 -176°; C6-C7-O8-C9 8°; C7-O8-C9-C10 176°; O8-C9-C10-C11 -56°; C9-C10-C11-C12 -60°, 0.02
- 3: O1-C2-N3-N4 -178°; C6-C7-O8-C9 1°; C7-O8-C9-C10 179°; O8-C9-C10-C11 -65°; C9-C10-C11-C12 167°, 1.23
- 4: O1-C2-N3-N4 176°; C6-C7-O8-C9 -19°; C7-O8-C9-C10 -80°; O8-C9-C10-C11 -54°; C9-C10-C11-C12 87°, 1.73
- 5: O1-C2-N3-N4 179°; C6-C7-O8-C9 -1°; C7-O8-C9-C10 177°; O8-C9-C10-C11 174°; C9-C10-C11-C12 70°, 2.25

**O=Cn1nnnc1C(=O)Cc1ccncc1NO**

- 1: O1-C2-N3-N4 -1°; N6-C7-C8-O9 -174°; C7-C8-C10-C11 -123°; C8-C10-C11-C12 -118°; C15-C16-N17-O18 -106°; hydrogen bond O18-H···N6 1.99 Å, 0.00
- 2: O1-C2-N3-N4 -168°; N6-C7-C8-O9 -143°; C7-C8-C10-C11 53°; C8-C10-C11-C12 -143°; C15-C16-N17-O18 -114°; hydrogen bond O18-H···O9 2.25 Å, 0.66
- 3: O1-C2-N3-N4 1°; N6-C7-C8-O9 -174°; C7-C8-C10-C11 89°; C8-C10-C11-C12 -100°; C15-C16-N17-O18 14°; hydrogen bond N17-H···O9 2.16 Å, 1.66
- 4: O1-C2-N3-N4 163°; N6-C7-C8-O9 141°; C7-C8-C10-C11 -60°; C8-C10-C11-C12 -71°; C15-C16-N17-O18 9°; hydrogen bond N17-H···N6 2.14 Å, 2.06

**O=Cn1nnnc1C(F)(F)F**

- 1: O1-C2-N3-N4 -180°; N6-C7-C8-F9 0°, 0.00
- 2: O1-C2-N3-N4 0°; N6-C7-C8-F9 0°, 2.64

12
O=Cn1nnnc1C(F)(F)F conformer 1, 0.00 kcal/mol
O -1.105 0.952 1.782
C -0.495 1.540 0.947
N 0.170 0.880 -0.126
N 0.853 1.622 -1.032
N 1.351 0.808 -1.882
N 1.021 -0.487 -1.576
C 0.297 -0.419 -0.496
C -0.298 -1.606 0.216
F 0.024 -2.717 -0.421
F -1.623 -1.511 0.257
F 0.159 -1.684 1.461
H -0.354 2.621 0.871

12
O=Cn1nnnc1C(F)(F)F conformer 2, 2.64 kcal/mol
O 2.478 1.329 0.841
C 1.527 0.986 0.218
N 0.595 0.018 0.709
N 0.732 -0.582 1.919
N -0.259 -1.377 2.050
N -1.084 -1.339 0.951
C -0.536 -0.477 0.148
C -1.064 -0.080 -1.199
F -2.179 -0.715 -1.480
F -1.294 1.237 -1.236
F -0.161 -0.349 -2.147
H 1.246 1.349 -0.775

**O=Cn1nnnc1F**

- 1: O1-C2-N3-N4 -179°, 0.00
- 2: O1-C2-N3-N4 0°, 2.53

9
O=Cn1nnnc1F conformer 1, 0.00 kcal/mol
O 2.003 -0.838 0.818
C 1.402 -0.609 -0.185
N 0.102 -0.046 -0.186
N -0.559 0.181 -1.358
N -1.695 0.675 -1.048
N -1.843 0.800 0.315
C -0.734 0.352 0.802
F -0.418 0.275 2.053
H 1.742 -0.789 -1.209

9
O=Cn1nnnc1F conformer 2, 2.53 kcal/mol
O 2.405 0.615 0.188
C 1.243 0.855 0.265
N 0.234 -0.100 -0.036
N 0.473 -1.380 -0.446
N -0.671 -1.924 -0.611
N -1.707 -1.056 -0.325
C -1.111 0.031 0.017
F -1.669 1.149 0.379
H 0.803 1.811 0.568